# Geometry and vibrations, calculated (gas phase, Å, at the energy minimum)

## C=C(/C=C\Br)C(F)(F)F, C5H4BrF3

13
C=C(/C=C\Br)C(F)(F)F
H -3.0223 -0.5387 0.4263
Br -1.7892 -2.4873 -0.5222
H -1.3634 1.1070 0.7260
C -1.0301 0.1452 0.3529
F 0.4483 1.7633 -1.5182
C 1.0300 1.3179 -0.3975
H 0.7338 -1.9781 0.5863
F 0.8803 2.2837 0.5235
H 2.2131 -1.0327 -0.0046
F 2.3338 1.2036 -0.6429
C 0.4031 0.0316 0.0672
C 1.1586 -1.0572 0.2218
C -1.9960 -0.7583 0.1815

Vibrational wavenumbers, cm⁻¹: 27, 51, 137, 170, 220, 333, 373, 413, 472, 517, 577, 614, 640, 730, 738, 775, 832, 952, 963, 971, 1153, 1177, 1218, 1231, 1342, 1391, 1460, 1662, 1695, 3163, 3181, 3231, 3279
Zero-point energy: 51.0 kcal/mol
Entropy at 298.15 K (vibrations below 60 cm^-1 counted as 60): 401.7 J/(mol K)
Rotational constants (GHz): 2.851, 0.473, 0.450

## CC[C@H]1CC[C@@H](C(=O)c2nc[nH]n2)NC1, C10H16N4O

31
CC[C@H]1CC[C@@H](C(=O)c2nc[nH]n2)NC1
C -0.9573 0.7092 0.0732
C 1.9147 0.7739 -0.3082
H 0.6554 1.2936 -4.2466
O 1.1125 -1.3453 1.7194
C 0.8911 0.2530 -4.0200
N -1.1343 -2.3383 3.0867
C 0.0235 0.7630 1.2614
H 2.8109 1.3574 -0.5237
C 0.1539 -0.6243 1.8644
H 1.4594 -0.1498 -4.8573
C 0.9837 0.7752 -1.5192
C -1.0264 -1.0897 2.6569
H -0.4155 1.3928 2.0361
H -1.0176 0.0737 -1.9787
C -2.8457 -1.0768 3.6973
H -1.2378 1.7374 -0.1692
H -1.8724 0.1905 0.3612
C 1.6803 0.1478 -2.7216
C -0.3129 0.0608 -1.1464
H -0.0849 -0.9901 -0.9364
H 0.7388 1.8179 -1.7643
H 2.2332 -0.2488 -0.1052
H -0.0473 -0.2970 -3.9664
H 2.6526 0.6303 -2.8524
H -2.6470 -3.1368 4.1951
H 1.8868 -0.9028 -2.4984
H 1.2239 2.3138 0.8219
N -2.3028 -2.3066 3.7471
H -3.7815 -0.8222 4.1629
N 1.3275 1.3121 0.9203
N -2.0647 -0.2739 3.0101

Vibrational wavenumbers, cm⁻¹: 28, 47, 60, 82, 127, 152, 189, 205, 226, 257, 292, 334, 340, 386, 430, 462, 482, 500, 588, 594, 667, 688, 726, 766, 782, 812, 857, 870, 890, 906, 942, 949, 968, 994, 998, 1034, 1053, 1062, 1078, 1114, 1120, 1144, 1167, 1183, 1189, 1201, 1251, 1280, 1290, 1300, 1309, 1324, 1345, 1348, 1376, 1381, 1395, 1402, 1416, 1418, 1470, 1479, 1487, 1493, 1496, 1502, 1508, 1510, 1516, 1540, 1772, 2975, 3013, 3019, 3032, 3036, 3049, 3057, 3076, 3078, 3088, 3102, 3108, 3117, 3270, 3523, 3667
Zero-point energy: 166.9 kcal/mol
Entropy at 298.15 K (vibrations below 60 cm^-1 counted as 60): 492.0 J/(mol K)
Rotational constants (GHz): 1.444, 0.298, 0.290